Reaction enthalpies from bond strengths (computed, gas phase, 298.15 K, bond dissociation enthalpies in kcal/mol, machine-learned potential, ±0.5 kcal/mol):

Cc1cc(C=O)n[nH]1 + OO -> CO + O=Cc1cc(O)[nH]n1: ΔH -46.3 kcal/mol
  broken: C-C in Cc1cc(C=O)n[nH]1 111.9, O-O in OO 50.1
  formed: C-O in CO 91.8, C-O in O=Cc1cc(O)[nH]n1 116.5